## Geometry and vibrations (calculated, gas phase, Å, at the energy minimum)

### NNc1sc2c([N+](=O)[O-])cc(S(N)(=O)=O)nc2c1Cl, C7H6ClN5O4S2

25
NNc1sc2c([N+](=O)[O-])cc(S(N)(=O)=O)nc2c1Cl C7H6ClN5O4S2
C -1.10 -1.52 0.16
H 0.64 0.94 -4.27
H 0.96 -0.68 -3.92
C 0.74 1.55 0.72
C -0.18 -0.48 -0.15
O 2.69 2.06 -3.09
N -2.66 -2.13 1.93
O 3.31 -0.33 -2.72
C -0.12 0.48 0.90
N 0.53 -0.39 -1.27
O 0.17 2.41 2.77
N 1.34 0.25 -4.07
N -2.86 -1.95 3.32
N 0.85 2.57 1.76
S -1.15 0.08 2.22
S 2.34 0.70 -2.86
C 1.49 1.67 -0.44
H 2.15 2.50 -0.60
Cl -1.45 -2.85 -0.87
C 1.34 0.66 -1.38
H -3.85 -2.00 3.51
C -1.69 -1.34 1.38
O 1.61 3.51 1.56
H -2.38 -2.67 3.85
H -2.72 -3.06 1.56

Frequencies (harmonic, cm-1): 31, 46, 56, 87, 94, 108, 131, 151, 165, 194, 204, 231, 252, 260, 283, 319, 338, 348, 376, 389, 421, 433, 455, 506, 515, 527, 554, 606, 610, 636, 654, 672, 685, 733, 759, 778, 794, 871, 887, 906, 928, 948, 1073, 1079, 1100, 1153, 1155, 1214, 1298, 1310, 1320, 1344, 1384, 1416, 1429, 1456, 1482, 1576, 1587, 1599, 1617, 1643, 1697, 3244, 3490, 3527, 3550, 3600, 3642
Zero-point energy: 4.273 eV
Entropy at 298.15 K (vibrations below 60 cm^-1 counted as 60): 569.1 J/(mol K)
Rotational constants (GHz): 0.404, 0.217, 0.146

### NNc1sncc1NC(=O)N[C@H]1CCCCS1, C9H15N5OS2

32
NNc1sncc1NC(=O)N[C@H]1CCCCS1 C9H15N5OS2
N -1.24 -0.26 -1.21
H -1.00 -0.19 3.14
H -0.19 -1.06 4.42
C -0.04 -0.33 3.62
O 0.93 -0.96 -1.15
C 1.33 0.25 1.30
S 1.11 -1.13 2.48
H 2.12 -0.08 0.64
H 1.43 0.81 4.69
H 0.54 -0.29 -5.81
H 1.88 2.31 1.26
C -1.60 -0.93 -2.40
N 0.35 -0.45 -3.85
C 0.49 0.99 4.16
C 0.71 2.01 3.05
N 0.98 -0.81 -5.07
N 0.17 0.47 0.46
S -1.82 -1.86 -4.73
H 0.85 -1.81 -5.25
C 0.01 -0.31 -0.66
N -3.11 -2.11 -3.74
H -0.67 0.74 0.94
C 1.73 1.53 2.02
H 0.99 -0.52 -3.06
H -3.58 -1.68 -1.77
H 1.06 2.95 3.48
H -1.92 0.36 -0.81
C -0.88 -0.99 -3.57
C -2.84 -1.59 -2.55
H -0.24 2.24 2.57
H 2.69 1.36 2.51
H -0.22 1.38 4.89

Frequencies (harmonic, cm-1): 17, 32, 53, 59, 92, 113, 145, 171, 192, 201, 235, 254, 284, 307, 319, 332, 356, 385, 391, 419, 467, 494, 518, 528, 570, 590, 646, 659, 688, 710, 742, 760, 782, 788, 819, 838, 843, 897, 903, 932, 948, 986, 1014, 1042, 1060, 1085, 1109, 1139, 1158, 1192, 1202, 1229, 1246, 1268, 1282, 1301, 1312, 1327, 1329, 1343, 1374, 1379, 1392, 1395, 1470, 1475, 1479, 1489, 1498, 1506, 1529, 1568, 1626, 1681, 1749, 3009, 3021, 3032, 3044, 3078, 3083, 3096, 3103, 3126, 3182, 3435, 3499, 3564, 3610, 3633
Zero-point energy: 7.019 eV
Entropy at 298.15 K (vibrations below 60 cm^-1 counted as 60): 551.8 J/(mol K)
Rotational constants (GHz): 0.961, 0.161, 0.151

### NNc1snnc1[C@H](/C=N\O)OC1(Br)CC1, C7H10BrN5O2S

26
NNc1snnc1[C@H](/C=N\O)OC1(Br)CC1 C7H10BrN5O2S
H 2.00 -1.04 -1.49
H -2.15 1.35 3.13
H 1.83 -3.47 -0.90
H -1.21 -0.47 0.52
N -1.10 2.04 -0.40
H -1.50 3.97 0.01
H 0.84 -1.28 -2.89
C 1.17 -1.59 -1.91
H -2.01 3.44 -1.46
C -0.19 -0.73 2.36
C -0.18 -0.63 0.86
C 0.67 0.52 0.40
O -1.66 0.93 2.43
N -1.26 3.39 -0.79
O 0.27 -1.89 0.40
H 0.44 -1.48 2.83
N 2.64 1.48 0.04
S 1.56 2.65 -0.54
C 0.21 1.69 -0.16
H -1.73 1.72 0.33
Br -1.69 -2.13 -1.58
H 0.68 -3.75 -2.31
N 2.02 0.46 0.51
N -0.88 -0.01 3.15
C 1.08 -3.07 -1.57
C 0.15 -2.10 -0.95

Frequencies (harmonic, cm-1): 17, 35, 51, 69, 100, 113, 131, 145, 195, 202, 231, 249, 265, 290, 312, 345, 376, 408, 424, 466, 503, 535, 539, 568, 578, 634, 689, 712, 746, 766, 781, 832, 836, 893, 897, 931, 937, 978, 1021, 1030, 1059, 1091, 1105, 1136, 1146, 1190, 1197, 1249, 1292, 1316, 1324, 1332, 1343, 1380, 1398, 1423, 1454, 1484, 1500, 1588, 1687, 1718, 3047, 3157, 3159, 3206, 3253, 3262, 3477, 3523, 3591, 3844
Zero-point energy: 5.130 eV
Entropy at 298.15 K (vibrations below 60 cm^-1 counted as 60): 544.0 J/(mol K)
Rotational constants (GHz): 0.486, 0.272, 0.255